**Computed geometry (gas phase, Å, at the energy minimum)**

**C=C[C@H](OC(=O)Cc1ccc(C#N)cc1)[S@](C)=O, C13H13NO3S**

31
C=C[C@H](OC(=O)Cc1ccc(C#N)cc1)[S@](C)=O
C -0.070 -3.551 0.997
C 0.685 -3.324 -0.076
C 1.408 -2.057 -0.342
O 1.141 -1.086 0.657
C 2.092 -0.135 0.843
O 3.179 -0.161 0.337
C 1.550 0.962 1.726
C 0.378 1.620 1.041
C 0.583 2.347 -0.133
C -0.488 2.903 -0.816
C -1.784 2.736 -0.322
C -2.897 3.304 -1.025
N -3.799 3.759 -1.592
C -1.998 2.017 0.854
C -0.918 1.462 1.526
S 0.917 -1.314 -1.972
C -0.832 -1.137 -1.619
O 1.064 -2.403 -2.964
H -0.569 -4.500 1.125
H -0.195 -2.804 1.767
H 0.804 -4.070 -0.851
H 2.481 -2.211 -0.453
H 1.237 0.531 2.675
H 2.358 1.668 1.903
H 1.586 2.467 -0.521
H -0.330 3.463 -1.726
H -3.003 1.895 1.231
H -1.084 0.895 2.432
H -0.960 -0.466 -0.769
H -1.272 -0.698 -2.511
H -1.265 -2.114 -1.421

Rotational constants (GHz): 0.570, 0.256, 0.224

**C=C[C@H](OC(=O)Cc1ccc(C#N)cc1)[S@@](C)=O, C13H13NO3S**

31
C=C[C@H](OC(=O)Cc1ccc(C#N)cc1)[S@@](C)=O
C 3.463 -2.933 -0.433
C 2.298 -2.288 -0.429
C 1.943 -1.281 0.602
O 0.543 -1.228 0.785
C 0.105 -0.963 2.048
O 0.791 -1.039 3.026
C -1.369 -0.631 2.030
C -1.744 0.313 0.919
C -2.492 -0.126 -0.171
C -2.801 0.737 -1.214
C -2.355 2.058 -1.167
C -2.660 2.952 -2.247
N -2.902 3.670 -3.124
C -1.608 2.509 -0.076
C -1.307 1.637 0.958
S 2.476 0.426 0.107
C 1.528 0.518 -1.418
O 1.796 1.335 1.060
H 3.716 -3.627 -1.220
H 4.191 -2.783 0.354
H 1.570 -2.445 -1.215
H 2.444 -1.450 1.554
H -1.607 -0.216 3.006
H -1.912 -1.572 1.923
H -2.831 -1.152 -0.210
H -3.380 0.396 -2.060
H -1.260 3.531 -0.050
H -0.698 1.978 1.782
H 0.485 0.298 -1.202
H 1.634 1.544 -1.762
H 1.944 -0.166 -2.155

Rotational constants (GHz): 0.629, 0.254, 0.223

**C=C[C@H](OC(=O)Cc1ccc(C)cc1)C1CCC1, C16H20O2**

38
C=C[C@H](OC(=O)Cc1ccc(C)cc1)C1CCC1
C 3.255 -1.010 2.804
C 2.172 -0.356 3.217
C 0.835 -0.366 2.547
O 0.905 -1.204 1.382
C -0.128 -2.036 1.157
O -1.049 -2.212 1.911
C -0.004 -2.657 -0.215
C -0.481 -1.645 -1.229
C 0.420 -0.832 -1.911
C -0.035 0.157 -2.777
C -1.399 0.363 -2.979
C -1.892 1.461 -3.878
C -2.296 -0.461 -2.299
C -1.846 -1.451 -1.435
C 0.423 1.035 2.128
C 1.213 1.744 1.004
C -0.122 2.357 0.524
C -0.866 1.248 1.302
H 4.185 -0.932 3.348
H 3.233 -1.634 1.923
H 2.222 0.266 4.104
H 0.081 -0.782 3.217
H -0.621 -3.551 -0.234
H 1.035 -2.921 -0.402
H 1.483 -0.969 -1.760
H 0.680 0.777 -3.303
H -1.153 1.710 -4.638
H -2.815 1.174 -4.378
H -2.095 2.367 -3.304
H -3.360 -0.324 -2.445
H -2.557 -2.070 -0.904
H 0.399 1.660 3.024
H 1.590 1.016 0.287
H 2.015 2.418 1.294
H -0.293 2.412 -0.549
H -0.291 3.338 0.968
H -1.771 1.514 1.843
H -1.073 0.396 0.656

Rotational constants (GHz): 0.679, 0.304, 0.258

**C=C[C@H](OC(=O)Cc1ccc(C)cc1)[C@H]1CO1, C14H16O3**

33
C=C[C@H](OC(=O)Cc1ccc(C)cc1)[C@H]1CO1
C -2.133 -1.217 -4.207
C -1.385 -1.072 -3.117
C -1.804 -0.248 -1.944
O -0.709 0.606 -1.593
C -1.032 1.793 -1.031
O -2.142 2.250 -1.003
C 0.204 2.452 -0.466
C 0.878 1.565 0.550
C 0.303 1.377 1.805
C 0.884 0.518 2.728
C 2.055 -0.179 2.425
C 2.666 -1.127 3.418
C 2.630 0.017 1.171
C 2.047 0.876 0.244
C -2.122 -1.129 -0.755
C -1.094 -1.520 0.208
O -2.067 -0.514 0.524
H -3.081 -0.705 -4.308
H -1.819 -1.849 -5.025
H -0.434 -1.583 -3.022
H -2.671 0.365 -2.186
H -0.110 3.396 -0.027
H 0.885 2.659 -1.291
H -0.616 1.892 2.054
H 0.421 0.383 3.697
H 2.567 -0.749 4.434
H 3.723 -1.283 3.212
H 2.173 -2.100 3.381
H 3.543 -0.505 0.916
H 2.505 1.007 -0.728
H -2.972 -1.785 -0.910
H -0.086 -1.142 0.091
H -1.209 -2.447 0.754

Rotational constants (GHz): 0.817, 0.307, 0.281

**C=C[C@H](OC(=O)Cc1ccc(C)cc1)[C@@H]1CO1, C14H16O3**

33
C=C[C@H](OC(=O)Cc1ccc(C)cc1)[C@@H]1CO1
C 4.316 -0.573 -2.746
C 3.195 -0.895 -2.106
C 2.112 0.097 -1.827
O 1.902 0.107 -0.403
C 1.528 1.287 0.128
O 1.407 2.307 -0.501
C 1.216 1.136 1.596
C -0.203 0.638 1.734
C -1.272 1.522 1.591
C -2.581 1.058 1.636
C -2.858 -0.296 1.823
C -4.276 -0.789 1.899
C -1.785 -1.174 1.963
C -0.473 -0.715 1.918
C 0.841 -0.282 -2.548
C -0.475 -0.322 -1.918
O 0.255 -1.529 -2.182
H 5.071 -1.314 -2.966
H 4.504 0.442 -3.069
H 3.002 -1.910 -1.783
H 2.410 1.095 -2.145
H 1.911 0.430 2.045
H 1.331 2.113 2.059
H -1.075 2.573 1.428
H -3.399 1.758 1.519
H -4.648 -0.741 2.923
H -4.351 -1.823 1.568
H -4.935 -0.182 1.280
H -1.976 -2.230 2.101
H 0.346 -1.416 2.007
H 0.895 -0.115 -3.619
H -0.583 -0.081 -0.869
H -1.351 -0.178 -2.536

Rotational constants (GHz): 0.896, 0.281, 0.248